Calculated conformers (isolated molecules, atoms numbered as in the SMILES, hydrogens last, ±0.004 eV):

C=C(C)C[C@](O)(OC)c1ccccc1:

conformer: shape, relative energy (eV)
1: C1-C2-C4-C5 -91°; C2-C4-C5-O6 56°; C4-C5-O6-H22 -43°; C4-C5-O7-C8 178°; C4-C5-C9-C10 73°, 0.000
2: C1-C2-C4-C5 -112°; C2-C4-C5-O6 -68°; C4-C5-O6-H22 -53°; C4-C5-O7-C8 180°; C4-C5-C9-C10 -109°, 0.103
3: C1-C2-C4-C5 108°; C2-C4-C5-O6 -174°; C4-C5-O6-H22 171°; C4-C5-O7-C8 59°; C4-C5-C9-C10 -72°, 0.132

C=C(C)C[C@H](O)OC:

1: C1-C2-C4-C5 -92°; C2-C4-C5-O6 57°; C4-C5-O6-H17 -45°; C4-C5-O7-C8 -173°, 0.000
2: C1-C2-C4-C5 92°; C2-C4-C5-O6 -174°; C4-C5-O6-H17 -57°; C4-C5-O7-C8 -170°, 0.071
3: C1-C2-C4-C5 -125°; C2-C4-C5-O6 -178°; C4-C5-O6-H17 -55°; C4-C5-O7-C8 -172°, 0.088
4: C1-C2-C4-C5 -103°; C2-C4-C5-O6 -66°; C4-C5-O6-H17 -58°; C4-C5-O7-C8 -170°, 0.093
5: C1-C2-C4-C5 30°; C2-C4-C5-O6 51°; C4-C5-O6-H17 -47°; C4-C5-O7-C8 -171°, 0.096

C=C[C@](O)(CC(=O)OC)OC:

1: C1-C2-C3-O4 9°; C2-C3-O4-H15 -166°; C2-C3-C5-C6 -178°; C3-C5-C6-O7 -45°; C5-C6-O8-C9 180°; hydrogen bond O4-H···O7 1.92 Å, 0.000
2: C1-C2-C3-O4 9°; C2-C3-O4-H15 -167°; C2-C3-C5-C6 -169°; C3-C5-C6-O7 126°; C5-C6-O8-C9 178°, 0.090
3: C1-C2-C3-O4 -119°; C2-C3-O4-H15 53°; C2-C3-C5-C6 -68°; C3-C5-C6-O7 -91°; C5-C6-O8-C9 -177°, 0.187
4: C1-C2-C3-O4 0°; C2-C3-O4-H15 179°; C2-C3-C5-C6 -69°; C3-C5-C6-O7 65°; C5-C6-O8-C9 179°, 0.190
5: C1-C2-C3-O4 8°; C2-C3-O4-H15 -161°; C2-C3-C5-C6 72°; C3-C5-C6-O7 -92°; C5-C6-O8-C9 -177°, 0.193

C=C[C@](O)(CC1CC1)OC:

1: C1-C2-C3-O4 9°; C2-C3-O4-H14 -165°; C2-C3-C5-C6 178°; C3-C5-C6-C7 -88°; C2-C3-O9-C10 -62°, 0.000
2: C1-C2-C3-O4 9°; C2-C3-O4-H14 -174°; C2-C3-C5-C6 -59°; C3-C5-C6-C7 160°; C2-C3-O9-C10 -58°, 0.049
3: C1-C2-C3-O4 20°; C2-C3-O4-H14 52°; C2-C3-C5-C6 -61°; C3-C5-C6-C7 160°; C2-C3-O9-C10 177°, 0.059
4: C1-C2-C3-O4 6°; C2-C3-O4-H14 -177°; C2-C3-C5-C6 170°; C3-C5-C6-C7 148°; C2-C3-O9-C10 -59°, 0.082
5: C1-C2-C3-O4 19°; C2-C3-O4-H14 53°; C2-C3-C5-C6 55°; C3-C5-C6-C7 153°; C2-C3-O9-C10 177°, 0.100

C=C[C@](O)(CCN)OC:

1: C1-C2-C3-O4 10°; C2-C3-O4-H13 -159°; C2-C3-C5-C6 -176°; C3-C5-C6-N7 -64°; C5-C6-N7-H18 168°; hydrogen bond O4-H···N7 1.88 Å, 0.000
2: C1-C2-C3-O4 -148°; C2-C3-O4-H13 -157°; C2-C3-C5-C6 180°; C3-C5-C6-N7 -64°; C5-C6-N7-H18 170°; hydrogen bond O4-H···N7 1.88 Å, 0.049
3: C1-C2-C3-O4 -151°; C2-C3-O4-H13 -161°; C2-C3-C5-C6 -169°; C3-C5-C6-N7 -44°; C5-C6-N7-H18 96°; hydrogen bond O4-H···N7 1.93 Å, 0.127
4: C1-C2-C3-O4 8°; C2-C3-O4-H13 -172°; C2-C3-C5-C6 -174°; C3-C5-C6-N7 82°; C5-C6-N7-H18 -60°; hydrogen bond N7-H···O8 2.18 Å, 0.222
5: C1-C2-C3-O4 13°; C2-C3-O4-H13 -171°; C2-C3-C5-C6 -62°; C3-C5-C6-N7 -178°; C5-C6-N7-H18 175°, 0.242

C=C[C@](O)(CCOC)OC:

1: C1-C2-C3-O4 9°; C2-C3-O4-H14 -163°; C2-C3-C5-C6 -177°; C3-C5-C6-O7 -62°; C5-C6-O7-C8 -76°; hydrogen bond O4-H···O7 1.90 Å, 0.000
2: C1-C2-C3-O4 14°; C2-C3-O4-H14 -171°; C2-C3-C5-C6 -61°; C3-C5-C6-O7 -179°; C5-C6-O7-C8 179°, 0.138